**Vibrations of COC[C@H](O)CC(F)(F)F, C5H9F3O2 (computed, isolated molecules, harmonic)**

Harmonic vibrations (cm^-1): 28, 79, 88, 116, 158, 192, 236, 298, 334, 367, 392, 447, 479, 523, 547, 594, 682, 858, 877, 927, 1004, 1046, 1097, 1120, 1160, 1176, 1194, 1207, 1238, 1270, 1284, 1295, 1321, 1380, 1396, 1432, 1470, 1483, 1488, 1501, 1509, 1523, 2993, 3006, 3029, 3060, 3067, 3084, 3140, 3148, 3801
Zero-point energy: 389.6 kJ/mol
Entropy at 298.15 K (vibrations below 60 cm^-1 counted as 60): 429.1 J/(mol K)
Rotational constants (GHz): 2.348, 0.684, 0.598